# Acidities (calculated, isolated molecules, 298.15 K, from a machine-learned potential, ±2 kJ/mol)

## O=C1CC(C2CC2)CN1Br

ion formed	atom	deprotonation enthalpy (kJ/mol)
O=C1[CH-]C(C2CC2)CN1Br	C	1510

## CCC(C)(COC(F)(F)F)n1cnnc1O

ion formed	atom	deprotonation enthalpy (kJ/mol)
CCC(C)(COC(F)(F)F)n1cnnc1[O-]	O	1376